Effects of one substituent, computed (gas phase, 298.15 K, ±2 kJ/mol):

Bond dissociation enthalpy

substituent: molecule, product, bond dissociation enthalpy (kJ/mol)
carboxy: NC(=O)c1cscc1C(=O)O, NC(=O)c1[c]scc1C(=O)O + [H], 489.6
benzyl: NC(=O)c1cscc1Cc1ccccc1, NC(=O)c1[c]scc1Cc1ccccc1 + [H], 488.1
acetoxy: CC(=O)Oc1cscc1C(N)=O, CC(=O)Oc1cs[c]c1C(N)=O + [H], 492.3
carbamoyl: NC(=O)c1cscc1C(N)=O, NC(=O)c1[c]scc1C(N)=O + [H], 486.8
acetamido: CC(=O)Nc1cscc1C(N)=O, CC(=O)Nc1cs[c]c1C(N)=O + [H], 487.3
aminomethyl: NCc1cscc1C(N)=O, NCc1cs[c]c1C(N)=O + [H], 496.6
hydroxymethyl: NC(=O)c1cscc1CO, NC(=O)c1[c]scc1CO + [H], 488.5
methylthio: CSc1cscc1C(N)=O, CSc1cs[c]c1C(N)=O + [H], 498.2

Deprotonation enthalpy

substituent: molecule, product, deprotonation enthalpy (kJ/mol)
dimethylamino: CN(C)CNC(=O)C(N)C(C)(C)C, CN(C)CNC(=O)[C-](N)C(C)(C)C, 1566.4
trifluoromethyl: CC(C)(C)C(N)C(=O)NCC(F)(F)F, CC(C)(C)[C-](N)C(=O)NCC(F)(F)F, 1541.7
acetyl: CC(=O)CNC(=O)C(N)C(C)(C)C, CC(=O)CNC(=O)[C-](N)C(C)(C)C, 1547.0
allyl: C=CCCNC(=O)C(N)C(C)(C)C, C=CCCNC(=O)[C-](N)C(C)(C)C, 1572.3
hydroxymethyl: CC(C)(C)C(N)C(=O)NCCO, CC(C)(C)[C-](N)C(=O)NCCO, 1534.0
methyl: CCNC(=O)C(N)C(C)(C)C, CCNC(=O)[C-](N)C(C)(C)C, 1580.6
formyl: CC(C)(C)C(N)C(=O)NCC=O, CC(C)(C)[C-](N)C(=O)NCC=O, 1543.0
ethynyl: C#CCNC(=O)C(N)C(C)(C)C, C#CCNC(=O)[C-](N)C(C)(C)C, 1559.5

Proton affinity

substituent: molecule, product, proton affinity (kJ/mol)
hydroxymethyl: NC(=O)c1cccc(CO)n1, NC(=O)c1cccc(CO)[nH+]1, 942.4
trifluoromethyl: NC(=O)c1cccc(C(F)(F)F)n1, NC(=O)c1cccc(C(F)(F)F)[nH+]1, 880.4
mercapto: NC(=O)c1cccc(S)n1, NC(=O)c1cccc(S)[nH+]1, 915.6
nitro: NC(=O)c1cccc([N+](=O)[O-])n1, NC(=O)c1cccc([N+](=O)[O-])[nH+]1, 859.0
ethynyl: C#Cc1cccc(C(N)=O)n1, C#Cc1cccc(C(N)=O)[nH+]1, 920.5
formyl: NC(=O)c1cccc(C=O)n1, NC(=O)c1cccc(C=O)[nH+]1, 896.3
amino: NC(=O)c1cccc(N)n1, NC(=O)c1cccc(N)[nH+]1, 946.0
cyclopropyl: NC(=O)c1cccc(C2CC2)n1, NC(=O)c1cccc(C2CC2)[nH+]1, 943.7